**Calculated bonds broken and formed (gas phase, 298.15 K, bond dissociation enthalpies in kJ/mol, machine-learned potential, ±3 kJ/mol)**

FC(F)(F)c1ccc(C2C=CC3=CC=CC32)cc1 + C (methane) -> Cc1ccc(C2C=CC3=CC=CC32)cc1 + FC(F)F (fluoroform): ΔH 23.6 kJ/mol
  broken: C-C in FC(F)(F)c1ccc(C2C=CC3=CC=CC32)cc1 464.0, C-H in C (methane) 438.0
  formed: C-C in Cc1ccc(C2C=CC3=CC=CC32)cc1 432.3, C-H in FC(F)F (fluoroform) 446.1